Isomers of C9H14OS, computed (isolated molecules, 298.15 K, from a machine-learned potential, ±0.2 kcal/mol):

isomer: enthalpy above the lowest of these (kcal/mol)
O=C1CC[C@H](C2CC2)C[C@H]1S: 0.1
O=C1CC[C@H](C2CC2)C[C@@H]1S: 0.0